Computed reaction thermochemistry (gas phase, 298.15 K, ±0.03 eV)

reaction: type; heat of reaction (eV); Gibbs energy of reaction (eV)
- C#CCCC(=O)OC=C + O (water) → C#CCCC(=O)OCCO: addition of water to the C=C bond; -0.405; 0.132
- C#CCCC(=O)OC=C + Cl (hydrogen chloride) → C#CCCC(=O)OC(C)Cl: addition of hydrogen chloride to the C=C bond; -0.701; -0.219
- C#CCCC(=O)OC=C + C=CC=C (1,3-butadiene) → C#CCCC(=O)OC1CC=CCC1: Diels-Alder reaction with 1,3-butadiene; -1.815; -1.158
- C#CCCC(=O)OC=C + C (methane) → C#C (acetylene) + C=COC(=O)CCC: exchange of groups with methane; 0.287; 0.308